# Reaction enthalpies from bond strengths, calculated (isolated molecules, 298.15 K, bond dissociation enthalpies in kcal/mol, ±0.5 kcal/mol)

CP(C)n1nccn1 + chloromethane (CCl) → methane (C) + CP(CCl)n1nccn1; broken H-C in CP(C)n1nccn1 100.0, C-Cl in chloromethane (CCl) 83.6; formed H-C in methane (C) 104.7, C-Cl in CP(CCl)n1nccn1 79.9; ΔH 183.6 - 184.6 = -1.0 kcal/mol